Calculated enthalpies of isomers of C7H10F3NO3 (gas phase, 298.15 K, ±1 kJ/mol)

{"isomer": "O=[N+]([O-])[C@H]1CC[C@@H](OC(F)(F)F)CC1", "enthalpy_above_the_lowest_of_these_kj_per_mol": 0.5}
{"isomer": "O=[N+]([O-])[C@H]1CC[C@H](OC(F)(F)F)CC1", "enthalpy_above_the_lowest_of_these_kj_per_mol": 0.0}